Isomers (calculated, gas phase, 298.15 K):

C15H22 (±0.2 kcal/mol)

isomer: relative enthalpy (kcal/mol)
CC(C)[C@@H]1CCCC[C@H]1c1ccccc1: 0.0
CC(C)[C@@H]1CCCC[C@@H]1c1ccccc1: 4.1

C8H11NO (±0.2 kcal/mol)

CC(=O)[C@@H]1CC[C@@H](C#N)C1: 0.0
CC(=O)[C@@H]1CC[C@H](C#N)C1: 0.8

C7H10O2 (±0.19 kcal/mol)

O=C1CCC[C@@H]1[C@H]1CO1: 0.0
O=C1CCC[C@@H]1[C@@H]1CO1: 0.4

C15H21N3O2 (±0.3 kcal/mol)

OC[C@@]12CCC[C@@H](/N=N/c3ccncc3)[C@@H]1CCOC2: 0.0
OC[C@@]12CCC[C@H](/N=N/c3ccncc3)[C@@H]1CCOC2: 0.8
OC[C@@]12CCC[C@@H](/N=N/c3ccncc3)[C@H]1CCOC2: 0.8

C14H16O2 (±0.7 kcal/mol)

O=C(O)[C@@H]1CCC=C[C@H]1Cc1ccccc1: 0.0
CC(=O)[C@@H]1CCC(=O)[C@@H](c2ccccc2)C1: 5.6
CC(=O)[C@@H]1C=CCC[C@H]1Oc1ccccc1: 24.2
COc1ccc(-c2ccc(C(C)C)o2)cc1: 24.8
CO/C=C/C=C/C=C/c1ccc(OC)cc1: 58.6

C10H20BN4O3PS (±0.3 kcal/mol)

CN[C@@H]1CC[C@H](OCc2nnns2)[C@H]1B(O)OP(C)C: 0.0
CN[C@@H]1CC[C@@H](OCc2nnns2)[C@H]1B(O)OP(C)C: 2.2
CN[C@@H]1CC[C@@H](OCc2nnns2)[C@@H]1B(O)OP(C)C: 4.0
CN[C@@H]1CC[C@H](OCc2nnns2)[C@@H]1B(O)OP(C)C: 4.0

C15H20N2O3 (±0.3 kcal/mol)

C#Cc1cccn1[C@@H](CO)/C(CO)=N\[C@H]1CCCCO1: 0.0
C#Cc1cccn1[C@@H](CO)/C(CO)=N/[C@H]1CCCCO1: 1.7
C#Cc1cccn1[C@@H](CO)/C(CO)=N/[C@@H]1CCCCO1: 2.2
C#Cc1cccn1[C@@H](CO)/C(CO)=N\[C@@H]1CCCCO1: 3.7

C16H23N5S (±0.3 kcal/mol)

C#C[C@@H]1C[C@@H]2SC[C@@H](C=C)[C@@H]2[C@]1(N)CNc1n[nH]nc1CC: 0.0
C#C[C@@H]1C[C@@H]2SC[C@H](C=C)[C@@H]2[C@]1(N)CNc1n[nH]nc1CC: 3.4
C#C[C@@H]1C[C@@H]2SC[C@H](C=C)[C@H]2[C@]1(N)CNc1n[nH]nc1CC: 5.5
C#C[C@@H]1C[C@@H]2SC[C@@H](C=C)[C@H]2[C@@]1(N)CNc1n[nH]nc1CC: 7.9